**Reaction thermochemistry, computed (gas phase, 298.15 K, ±2 kJ/mol)**

| reaction | type | reaction enthalpy (kJ/mol) |
| --- | --- | --- |
| COCC=NCO + C (methane) = C=NCO + CCOC | exchange of groups with methane | 24.5 |
| COCC=NCO + ClCl (chlorine) = COCC=NC(O)Cl + Cl (hydrogen chloride) | chlorination of a saturated carbon | -141.8 |
| COCC=NCOC + [H][H] (hydrogen) = COCCNCOC | hydrogenation of the C=N bond | -101.2 |
| COCC=NCOC + ClCl (chlorine) = COCN=CCOCCl + Cl (hydrogen chloride) | chlorination of a saturated carbon | -134.7 |
| COCC=NC[N+](=O)[O-] + ClCl (chlorine) = COCC=NC(Cl)[N+](=O)[O-] + Cl (hydrogen chloride) | chlorination of a saturated carbon | -111.2 |
| COCC=NC[N+](=O)[O-] + 3 [H][H] (hydrogen) = COCC=NCN + 2 O (water) | reduction of the nitro group with hydrogen | -452.5 |